## Bond lengths and angles of N#Cc1ccnc2ccc(C(=O)N[C@@H]3CC[C@H](/C=N\O)CC3)cc12, computed (gas phase, atoms numbered as in the SMILES, hydrogens last)

bond: length (Å)
N1#C2: 1.157
C2-C3: 1.434
C3:C4: 1.373
C4:C5: 1.411
C5:N6: 1.313
N6:C7: 1.362
C7:C8: 1.416
C8:C9: 1.368
C9:C10: 1.417
C10-C11: 1.502
C11=O12: 1.222
C11-N13: 1.351
N13-C14: 1.457
C14-C15: 1.528
C15-C16: 1.524
C16-C17: 1.537
C17-C18: 1.505
C18=N19: 1.278
N19-O20: 1.402
C17-C21: 1.537
C21-C22: 1.526
C10:C23: 1.374
C23:C24: 1.415
C24:C3: 1.421
C24:C7: 1.417
C22-C14: 1.524

angle: value (degrees)
N1-C2-C3: 177.8
C2-C3-C4: 120.8
C2-C3-C24: 119.4
C4-C3-C24: 119.9
C3-C4-C5: 118.3
C4-C5-N6: 124.1
C5-N6-C7: 118.0
N6-C7-C8: 118.1
N6-C7-C24: 123.0
C8-C7-C24: 118.9
C7-C8-C9: 120.3
C8-C9-C10: 120.8
C9-C10-C11: 116.7
C9-C10-C23: 120.0